# Geometry (computed, isolated molecules, Å, at the energy minimum)

24
C7H16O
H -0.700 -2.124 1.191
H 2.646 -0.435 1.377
C -2.233 2.671 -0.227
H -2.928 3.201 -0.877
C 1.942 0.051 0.700
C 0.858 -0.931 0.267
H 2.180 -2.639 0.207
H 0.459 0.082 -1.595
H -1.078 1.852 -1.853
C 0.085 -1.426 1.487
H 2.501 0.417 -0.163
H -2.773 2.323 0.651
H -0.379 -0.593 2.013
H 0.736 -2.826 -0.789
H 1.506 0.908 1.211
H 0.755 -1.942 2.176
H -1.460 3.367 0.096
C -0.095 -0.251 -0.706
C 1.493 -2.114 -0.457
H -2.385 0.801 -1.293
C -1.614 1.507 -0.960
H 2.058 -1.784 -1.331
O -0.716 0.854 -0.089
H -0.859 -0.969 -1.038
SMILES: CCOCC(C)(C)C

23
C7H12O2S2
H -0.941 -1.416 0.964
H -0.107 1.454 -1.266
C -1.840 -0.861 0.694
H 3.317 -1.068 -2.855
H 1.441 1.597 0.501
C 1.747 -0.140 -1.770
H 0.830 0.153 1.300
H -2.229 0.998 -0.315
H -1.604 1.302 3.733
C -1.577 0.135 -0.439
H 2.700 -2.020 -1.483
C -1.204 0.799 2.854
O 2.139 0.991 -1.897
H 1.749 -1.910 -2.956
C 0.536 1.043 0.741
S -2.584 -0.135 2.174
H -0.416 0.120 3.180
O 0.616 -0.471 -1.116
S -0.450 2.085 1.834
C -0.147 0.628 -0.557
C 2.429 -1.363 -2.307
H -2.580 -1.596 0.380
H -1.826 -0.326 -1.395
SMILES: CC(=O)O[C@H]1CCSCSC1

31
C15H13FO2
C -2.196 -0.191 -0.427
O 0.619 0.766 -3.319
C -0.022 -0.542 -1.388
C 0.299 0.031 4.385
F 0.592 0.630 5.552
H 2.812 0.581 -4.729
C 1.854 1.198 -2.937
H 1.601 1.313 3.276
H -1.499 -2.528 0.809
C -2.465 0.782 -1.378
C -1.508 1.116 -2.333
C -0.970 -0.860 -0.422
H 0.934 -1.046 -1.404
H -1.613 -2.437 3.139
H 3.650 1.876 -3.838
H 2.172 2.216 -4.776
C -0.604 -1.014 4.378
H -3.418 1.291 -1.376
C 0.906 0.488 3.228
O 2.199 1.318 -1.795
C -0.297 0.449 -2.319
H 0.191 -2.477 0.340
H -1.690 1.877 -3.077
C 2.685 1.492 -4.147
H -1.061 -1.336 5.302
C -0.650 -1.859 0.659
C -0.316 -1.189 1.975
C -0.905 -1.619 3.161
H 1.046 0.235 1.111
H -2.935 -0.430 0.327
C 0.591 -0.128 2.024
SMILES: CC(=O)Oc1cccc(Cc2ccc(F)cc2)c1

28
C10H10N6OS
C -0.776 0.298 1.933
C 1.519 0.214 -3.295
H 0.634 0.793 -1.050
N 2.324 2.187 -3.852
N 0.365 -0.158 -1.243
C -2.829 1.530 2.060
N 1.694 1.524 -2.937
H -3.518 2.166 2.601
C 0.772 -1.653 0.664
H 0.271 -2.432 1.257
C -1.648 1.113 2.652
H 2.264 -1.006 1.903
H -1.407 1.424 3.659
O 0.677 -1.917 -2.650
N 1.413 -0.645 1.496
H -0.871 -1.706 -0.712
N -3.194 1.194 0.817
S 2.667 1.158 -5.103
C 0.509 -0.195 2.540
H -2.660 0.141 -0.864
H 1.509 -2.133 0.024
C -0.267 -0.954 -0.204
H 0.978 0.612 3.102
C -2.357 0.412 0.141
N 1.998 -0.161 -4.463
C 0.817 -0.742 -2.372
C -1.145 -0.067 0.642
H 0.260 -0.996 3.255
SMILES: O=C(N[C@H]1CNCc2ccncc21)c1nnsn1

19
C5H9F3O2
C 0.059 -0.179 -0.063
F 1.687 -0.312 -2.469
F -0.134 -1.429 -2.737
C -0.832 0.354 1.044
C 0.348 -0.191 -2.580
H -1.356 -0.031 3.089
H -0.529 -1.369 2.294
O 0.638 0.195 2.999
C -0.550 -0.278 2.399
H -1.336 0.509 -1.559
H 1.999 -0.301 -0.333
H 1.326 0.135 2.329
H 0.099 1.527 -1.373
H -0.705 1.437 1.122
O 1.408 0.061 0.330
F 0.112 0.476 -3.712
C -0.260 0.499 -1.391
H -0.105 -1.258 -0.159
H -1.870 0.156 0.768
SMILES: OCC[C@H](O)CC(F)(F)F

26
C10H12O3S
C 2.815 -0.500 0.313
H -1.655 -1.079 0.430
H 3.643 0.117 0.634
H -3.146 2.433 2.829
C 1.515 -0.020 0.422
C -2.203 2.305 2.311
H 0.594 0.558 -2.237
O -3.120 0.217 1.536
H -1.383 2.287 3.025
H -0.607 1.547 -3.119
H -0.151 -2.694 -0.828
C -2.229 1.019 1.547
C 0.442 -0.814 0.019
C 0.681 -2.087 -0.502
H -0.184 1.967 -1.435
O -1.068 0.861 0.848
C 1.983 -2.557 -0.618
C -0.311 1.155 -2.149
H 2.161 -3.542 -1.024
C 3.052 -1.767 -0.210
S -1.654 0.097 -1.607
C -0.963 -0.320 0.069
H -2.032 3.135 1.628
O -1.575 -1.143 -2.414
H 1.331 0.964 0.826
H 4.064 -2.137 -0.295
SMILES: CC(=O)O[C@H](c1ccccc1)[S@@](C)=O